Computed heats of reaction (gas phase, 298.15 K, machine-learned potential, ±4 kJ/mol)

reaction	type	ΔH (kJ/mol)	Gibbs energy of reaction (kJ/mol)
CC(=O)OC(=O)Cc1ccc(Cl)cc1 + ClCl -> CC(=O)OC(=O)Cc1ccc(Cl)c(Cl)c1 + Cl	chlorination of the aromatic ring	-113.2	-110.0
CC(=O)OC(=O)Cc1ccc(Cl)cc1 + O[N+](=O)[O-] -> CC(=O)OC(=O)Cc1ccc(Cl)c([N+](=O)[O-])c1 + O	nitration of the aromatic ring with nitric acid	-95.8	-89.5